Reaction enthalpies from bond strengths, calculated (gas phase, 298.15 K, bond dissociation enthalpies in kcal/mol, ±0.8 kcal/mol)

CC(C)c1c(OC(F)(F)F)c2ccccc2c2cnccc12 + ClCl -> CC(C)c1c(OC(F)(F)F)c2cc(Cl)ccc2c2cnccc12 + Cl: ΔH -29.0 kcal/mol
  broken: C-H in CC(C)c1c(OC(F)(F)F)c2ccccc2c2cnccc12 113.2, Cl-Cl in ClCl 57.8
  formed: C-Cl in CC(C)c1c(OC(F)(F)F)c2cc(Cl)ccc2c2cnccc12 97.0, H-Cl in Cl 103.0